## Calculated bond lengths and angles (isolated molecules, atoms numbered as in the SMILES, hydrogens last)

### CC(=O)[C@]1(S)OC[C@@H]2CCCC[C@@H]21

bond	length (Å)
C1-C2	1.499
C2=O3	1.211
C2-C4	1.525
C4-S5	1.852
C4-O6	1.407
O6-C7	1.440
C7-C8	1.528
C8-C9	1.526
C9-C10	1.524
C10-C11	1.522
C11-C12	1.523
C12-C13	1.532
C13-C4	1.529
C13-C8	1.535

angle	value (degrees)
C1-C2-O3	123.5
C1-C2-C4	117.4
O3-C2-C4	119.1
C2-C4-S5	105.1
C2-C4-O6	110.7
C2-C4-C13	115.3
S5-C4-O6	106.8
S5-C4-C13	113.2
O6-C4-C13	105.6
C4-O6-C7	109.5
O6-C7-C8	106.6
C7-C8-C9	114.9
C7-C8-C13	101.9
C9-C8-C13	115.0

### c1cc(/N=N/[C@H]2CC[C@H]3CCNC[C@H]3CC2)c2ccncc2c1

bond	length (Å)
C1:C2	1.408
C2:C3	1.376
C3-N4	1.430
N4=N5	1.245
N5-C6	1.467
C6-C7	1.527
C7-C8	1.529
C8-C9	1.530
C9-C10	1.530
C10-C11	1.528
C11-N12	1.459
N12-C13	1.457
C13-C14	1.535
C14-C15	1.535
C15-C16	1.526
C3:C17	1.421
C17:C18	1.415
C18:C19	1.369
C19:N20	1.362
N20:C21	1.310
C21:C22	1.419
C22:C23	1.413
C23:C1	1.373
C16-C6	1.532
C22:C17	1.414
C14-C9	1.540

angle	value (degrees)
C2-C1-C23	120.4
C1-C2-C3	120.6
C2-C3-N4	123.3
C2-C3-C17	120.4
N4-C3-C17	116.2
C3-N4-N5	114.2
N4-N5-C6	112.7
N5-C6-C7	108.3
N5-C6-C16	106.3
C7-C6-C16	114.8
C6-C7-C8	111.9
C7-C8-C9	117.5
C8-C9-C10	112.5
C8-C9-C14	115.6

### CC(=O)Nc1ccc(N(C)C)cc1

bond	length (Å)
C1-C2	1.511
C2=O3	1.217
C2-N4	1.365
N4-C5	1.410
C5:C6	1.393
C6:C7	1.385
C7:C8	1.404
C8-N9	1.395
N9-C10	1.448
N9-C11	1.448
C8:C12	1.402
C12:C13	1.390
C13:C5	1.392

angle	value (degrees)
C1-C2-O3	121.4
C1-C2-N4	114.6
O3-C2-N4	124.1
C2-N4-C5	128.5
N4-C5-C6	117.6
N4-C5-C13	124.0
C6-C5-C13	118.5
C5-C6-C7	121.4
C6-C7-C8	120.9
C7-C8-N9	121.3
C7-C8-C12	117.0
N9-C8-C12	121.7
C8-N9-C10	116.9
C8-N9-C11	117.0